Calculated conformers (isolated molecules, atoms numbered as in the SMILES, hydrogens last, machine-learned potential, ±0.004 eV)

**C#CCOO**

conformer: shape, relative energy (eV)
1: C2-C3-O4-O5 68°; C3-O4-O5-H9 -93°, 0.000
2: C2-C3-O4-O5 -178°; C3-O4-O5-H9 -121°, 0.067
3: C2-C3-O4-O5 66°; C3-O4-O5-H9 120°, 0.069

**NN[C@]1(CSc2ccccn2)CS[C@H](NO)[C@H]1[N+](=O)[O-]**

1: H21-N1-N2-C3 86°; N1-N2-C3-C4 -57°; N2-C3-C4-S5 -69°; C3-C4-S5-C6 110°; C4-S5-C6-C7 165°; hydrogen bond N1-H···N11 2.09 Å, 0.000
2: H21-N1-N2-C3 -154°; N1-N2-C3-C4 -46°; N2-C3-C4-S5 -57°; C3-C4-S5-C6 173°; C4-S5-C6-C7 179°, 0.078
3: H21-N1-N2-C3 -75°; N1-N2-C3-C4 -164°; N2-C3-C4-S5 -58°; C3-C4-S5-C6 94°; C4-S5-C6-C7 175°; hydrogen bond N2-H···N11 2.16 Å, 0.089
4: H21-N1-N2-C3 92°; N1-N2-C3-C4 -47°; N2-C3-C4-S5 -48°; C3-C4-S5-C6 -74°; C4-S5-C6-C7 -59°, 0.125
5: H21-N1-N2-C3 -37°; N1-N2-C3-C4 -62°; N2-C3-C4-S5 -48°; C3-C4-S5-C6 -169°; C4-S5-C6-C7 177°, 0.159

**NN[C@]1(CSc2ccccn2)CS[C@H](NO)[C@@H]1[N+](=O)[O-]**

1: H21-N1-N2-C3 148°; N1-N2-C3-C4 80°; N2-C3-C4-S5 -72°; C3-C4-S5-C6 98°; C4-S5-C6-C7 166°; hydrogen bond N2-H···O20 2.22 Å, 0.000
2: H21-N1-N2-C3 145°; N1-N2-C3-C4 57°; N2-C3-C4-S5 179°; C3-C4-S5-C6 -84°; C4-S5-C6-C7 -57°; hydrogen bond N2-H···O19 2.11 Å, 0.038
3: H21-N1-N2-C3 -102°; N1-N2-C3-C4 -74°; N2-C3-C4-S5 -176°; C3-C4-S5-C6 -130°; C4-S5-C6-C7 163°; hydrogen bond N15-H···O19 2.08 Å, 0.041
4: H21-N1-N2-C3 -35°; N1-N2-C3-C4 82°; N2-C3-C4-S5 -66°; C3-C4-S5-C6 -95°; C4-S5-C6-C7 174°; hydrogen bond N2-H···O19 2.25 Å, 0.056
5: H21-N1-N2-C3 83°; N1-N2-C3-C4 75°; N2-C3-C4-S5 -74°; C3-C4-S5-C6 -179°; C4-S5-C6-C7 -177°; hydrogen bond N2-H···O19 2.18 Å, 0.140

**NN[C@]1(CSc2ccccn2)CS[C@@H](NO)[C@H]1[N+](=O)[O-]**

1: H21-N1-N2-C3 -90°; N1-N2-C3-C4 69°; N2-C3-C4-S5 61°; C3-C4-S5-C6 -106°; C4-S5-C6-C7 -170°; hydrogen bond N1-H···N11 2.16 Å; hydrogen bond N15-H···O20 2.20 Å, 0.000
2: H21-N1-N2-C3 145°; N1-N2-C3-C4 90°; N2-C3-C4-S5 -62°; C3-C4-S5-C6 94°; C4-S5-C6-C7 171°; hydrogen bond N2-H···N11 2.20 Å; hydrogen bond N15-H···O20 2.22 Å, 0.120
3: H21-N1-N2-C3 -137°; N1-N2-C3-C4 -72°; N2-C3-C4-S5 -69°; C3-C4-S5-C6 96°; C4-S5-C6-C7 -177°; hydrogen bond N1-H···N11 2.20 Å, 0.141
4: H21-N1-N2-C3 82°; N1-N2-C3-C4 -59°; N2-C3-C4-S5 -47°; C3-C4-S5-C6 -170°; C4-S5-C6-C7 -179°; hydrogen bond N15-H···O19 2.18 Å, 0.166